**Calculated reaction energies (isolated molecules, 298.15 K, from a machine-learned potential, ±0.03 eV)**

reaction: type | heat of reaction (eV)
- CCC(N)C(=O)OCC(C)(C)C = C=CC(N)C(=O)OCC(C)(C)C + [H][H]: reverse of the hydrogenation of the C=C bond | 1.359
- CC(C)(C)COC(=O)C(N)CCBr = C=CC(N)C(=O)OCC(C)(C)C + Br: reverse of the addition of hydrogen bromide to the C=C bond | 0.797
- C=CC(N)(Cl)C(=O)OCC(C)(C)C + Cl = C=CC(N)C(=O)OCC(C)(C)C + ClCl: reverse of the chlorination of a saturated carbon | 1.376
- C=CC(N)C(=O)O + CC(C)(C)CO = C=CC(N)C(=O)OCC(C)(C)C + O: reverse of the hydrolysis of the C(=O)-O bond | -0.231
- C=NO + CCn1nc2c(n1)OCC(NN)C2 = NNC1COc2nn(CC=NO)nc2C1 + C: reverse of the exchange of groups with methane | -0.190
- NNC1(Cl)COc2nn(CC=NO)nc2C1 + Cl = NNC1COc2nn(CC=NO)nc2C1 + ClCl: reverse of the chlorination of a saturated carbon | 1.498
- NNC1COc2nn(CCNO)nc2C1 = NNC1COc2nn(CC=NO)nc2C1 + [H][H]: reverse of the hydrogenation of the C=N bond | 0.698
- CC=NO + Cn1nc2c(n1)OCC(NN)C2 = NNC1COc2nn(CC=NO)nc2C1 + C: reverse of the exchange of groups with methane | -0.084
- CCCOC(=O)COC(C)=O = C=CCOC(=O)COC(C)=O + [H][H]: reverse of the hydrogenation of the C=C bond | 1.378
- CC(=O)OCC(=O)OCCCBr = C=CCOC(=O)COC(C)=O + Br: reverse of the addition of hydrogen bromide to the C=C bond | 0.801
- CC(=O)OCC(=O)OCC1CC=CCC1 = C=CCOC(=O)COC(C)=O + C=CC=C: reverse of the Diels-Alder reaction with 1,3-butadiene | 1.795
- C=CCOC(C)=O + COC(C)=O = C=CCOC(=O)COC(C)=O + C: reverse of the exchange of groups with methane | -0.087
- Cc1ccc(S(=O)(=O)Nc2nnccc2CCl)c(C)c1 + Cl = Cc1ccc(S(=O)(=O)Nc2nnccc2C)c(C)c1 + ClCl: reverse of the chlorination of a saturated carbon | 1.137
- Cc1ccc(S(=O)(=O)Nc2nncc([N+](=O)[O-])c2C)c(C)c1 + O = Cc1ccc(S(=O)(=O)Nc2nnccc2C)c(C)c1 + O[N+](=O)[O-]: reverse of the nitration of the aromatic ring with nitric acid | 0.980
- Cc1cc(C)c(S(=O)(=O)Nc2nnccc2C)cc1Cl + Cl = Cc1ccc(S(=O)(=O)Nc2nnccc2C)c(C)c1 + ClCl: reverse of the chlorination of the aromatic ring | 1.278
- Cc1cc(CCl)ccc1S(=O)(=O)Nc1nnccc1C + Cl = Cc1ccc(S(=O)(=O)Nc2nnccc2C)c(C)c1 + ClCl: reverse of the chlorination of a saturated carbon | 1.142